## Calculated proton affinities (gas phase, 298.15 K, ±0.5 kcal/mol)

### CCCC(=O)C(O)c1ccc(Cl)cc1

ion formed: atom, proton affinity (kcal/mol)
CCCC(=[OH+])C(O)c1ccc(Cl)cc1: O, 203.4

### CN(C)C(O)C(=O)CCF

C[NH+](C)C(O)C(=O)CCF: N, 224.4